Distorted molecules: calculated positions (Å) and forces (eV/Å, ±0.009); atoms in the order of the SMILES, hydrogens last

## C#Cc1ccc(S(C)(=O)=O)s1

Energy above the relaxed shape: 4.880 eV

atom x y z Fx Fy Fz
C1 -1.364 4.385 -0.171 5.540 -11.671 1.824
C2 -0.745 3.315 0.168 -3.707 4.814 -1.954
C3 -0.335 2.007 0.312 3.080 -2.474 0.316
C4 1.036 1.577 0.596 -2.242 2.688 -0.353
C5 1.050 0.203 0.684 9.775 -0.292 1.877
C6 -0.055 -0.408 0.447 0.851 -8.558 0.387
S7 -0.311 -2.319 0.465 20.642 7.340 -6.891
C8 0.009 -2.779 -1.187 -3.214 4.014 -1.755
O9 -1.463 -2.605 0.848 -19.993 -4.892 6.438
O10 0.867 -2.719 1.114 1.254 -0.981 1.658
S11 -1.230 0.482 0.096 -6.602 6.245 -1.549
H12 -1.681 5.257 -0.176 -2.832 7.552 -0.209
H13 1.886 2.315 0.712 -1.214 -1.214 -0.041
H14 2.173 -0.322 0.921 -3.596 1.104 -0.633
H15 -0.762 -2.086 -1.800 1.186 -2.019 1.022
H16 -0.168 -3.802 -1.309 -0.144 -1.442 -0.318
H17 0.918 -2.372 -1.547 1.215 -0.214 0.184

## COc1ccc([C@H]2O[C@@H]2CO)cc1

Energy above the relaxed shape: 9.683 eV

atom x y z Fx Fy Fz
C1 2.650 0.738 -3.689 12.082 -2.780 2.319
O2 2.666 -0.467 -2.544 4.299 4.909 -8.930
C3 1.646 -0.131 -1.943 -2.866 -7.231 8.435
C4 0.726 0.768 -1.684 -0.297 5.812 -4.851
C5 -0.264 0.816 -0.680 1.644 10.012 -9.694
C6 -0.427 -0.066 0.114 2.211 -8.457 3.512
C7 -1.382 -0.042 1.037 -8.410 0.627 5.380
O8 -1.979 -1.292 1.634 1.764 -0.797 -0.814
C9 -1.125 -0.490 2.431 -7.045 2.901 0.541
C10 -2.052 0.032 3.757 1.683 12.448 -9.409
O11 -3.502 0.462 3.226 4.220 -0.552 2.314
C12 0.470 -1.088 -0.052 4.256 -7.376 0.279
C13 1.526 -1.287 -1.020 -4.998 2.964 2.730
H14 3.041 1.655 -3.221 -0.669 -0.494 0.279
H15 3.752 0.407 -4.360 -3.939 0.803 1.502
H16 1.826 0.863 -4.159 -5.449 -0.005 -3.148
H17 0.776 1.579 -2.577 -0.782 -1.047 2.670
H18 -0.883 1.686 -0.764 -0.425 0.349 0.197
H19 -2.412 0.542 0.788 3.051 -0.498 0.868
H20 -0.199 -0.783 2.647 3.659 -1.578 0.930
H21 -1.987 -0.739 4.247 -0.107 -7.345 6.393
H22 -1.469 1.111 3.935 -1.788 -3.211 0.755
H23 -3.505 -0.404 2.883 -1.693 -1.736 -1.686
H24 0.446 -2.078 0.562 -0.671 2.056 -0.516
H25 2.029 -2.238 -1.089 0.270 0.226 -0.056

## N#C/C=C\C=C\[N+](=O)[O-]

Energy above the relaxed shape: 0.522 eV

atom x y z Fx Fy Fz
N1 2.991 -1.498 -0.848 4.246 -4.977 -7.560
C2 2.533 -0.967 -0.016 -4.483 5.242 7.500
C3 1.927 -0.214 1.043 1.120 -0.102 1.485
C4 0.660 0.233 1.046 1.157 -0.380 -0.522
C5 -0.176 0.060 -0.079 -1.706 -1.072 -2.186
C6 -1.459 0.481 -0.107 0.651 1.191 1.981
N7 -2.321 0.302 -1.213 -0.993 -0.456 -0.754
O8 -1.926 -0.336 -2.179 0.091 0.081 -0.078
O9 -3.458 0.771 -1.095 0.488 -0.047 -0.031
H10 2.574 -0.057 1.941 -0.672 -0.151 -0.960
H11 0.307 0.748 1.897 -0.373 0.499 0.734
H12 0.141 -0.541 -0.981 -0.053 0.828 1.148
H13 -1.952 1.073 0.697 0.528 -0.654 -0.756

## O=C(O)CNC(=S)Nc1ccccc1

Energy above the relaxed shape: 2.752 eV

atom x y z Fx Fy Fz
O1 0.593 -2.914 -0.491 -6.987 -1.599 7.514
C2 1.330 -2.775 -1.315 4.198 7.176 -4.490
O3 2.002 -3.637 -1.902 3.304 -4.032 -2.942
C4 1.718 -1.226 -1.814 3.581 -8.453 -5.371
N5 0.951 -0.401 -1.207 -5.506 3.622 6.163
C6 0.924 0.904 -1.464 0.599 1.031 -0.264
S7 1.896 1.574 -2.640 -0.040 0.129 -0.185
N8 0.155 1.729 -0.685 1.297 0.549 -1.872
C9 -0.566 1.344 0.403 0.759 3.889 3.765
C10 -0.419 2.105 1.650 2.342 0.603 -3.067
C11 -1.143 1.777 2.701 -2.390 0.263 3.567
C12 -2.192 0.795 2.643 2.027 1.850 0.499
C13 -2.393 0.140 1.493 -0.120 -1.050 0.054
C14 -1.556 0.487 0.437 -2.466 -5.011 -4.459
H15 1.891 -4.549 -1.567 -0.276 0.728 -0.003
H16 1.467 -1.317 -2.931 0.632 0.384 1.174
H17 2.835 -1.222 -1.762 -0.751 0.711 0.286
H18 0.361 -0.764 -0.362 1.470 0.677 -2.013
H19 0.399 2.719 -0.873 -0.456 -1.122 0.481
H20 0.305 2.943 1.680 -0.402 -0.713 0.013
H21 -1.066 2.348 3.689 0.107 -0.814 -1.602
H22 -2.706 0.697 3.538 -1.177 -0.694 1.243
H23 -3.074 -0.716 1.445 0.106 0.599 -0.334
H24 -1.720 -0.132 -0.552 0.151 1.278 1.839